Conformers (computed, isolated molecules, atoms numbered as in the SMILES, hydrogens last, machine-learned potential, ±0.1 kcal/mol)

**CC(=O)O[C@@H](CC=O)OC(F)(F)F**

{"conformer": "1", "shape": "C1-C2-O4-C5 -177°; C2-O4-C5-C6 137°; O4-C5-C6-C7 -67°; C5-C6-C7-O8 -5°; O4-C5-O9-C10 82°", "energy_above_the_lowest_kcal_per_mol": 0.00}
{"conformer": "2", "shape": "C1-C2-O4-C5 176°; C2-O4-C5-C6 86°; O4-C5-C6-C7 -172°; C5-C6-C7-O8 10°; O4-C5-O9-C10 88°", "energy_above_the_lowest_kcal_per_mol": 0.81}
{"conformer": "3", "shape": "C1-C2-O4-C5 178°; C2-O4-C5-C6 97°; O4-C5-C6-C7 -64°; C5-C6-C7-O8 114°; O4-C5-O9-C10 90°", "energy_above_the_lowest_kcal_per_mol": 1.24}
{"conformer": "4", "shape": "C1-C2-O4-C5 176°; C2-O4-C5-C6 96°; O4-C5-C6-C7 178°; C5-C6-C7-O8 131°; O4-C5-O9-C10 91°", "energy_above_the_lowest_kcal_per_mol": 1.89}
{"conformer": "5", "shape": "C1-C2-O4-C5 174°; C2-O4-C5-C6 151°; O4-C5-C6-C7 -63°; C5-C6-C7-O8 138°; O4-C5-O9-C10 136°", "energy_above_the_lowest_kcal_per_mol": 2.29}

**CC(=O)O[C@@H](CC=O)S(C)(=O)=O**

{"conformer": "1", "shape": "C1-C2-O4-C5 172°; C2-O4-C5-C6 163°; O4-C5-C6-C7 -168°; C5-C6-C7-O8 12°; O4-C5-S9-C10 121°", "energy_above_the_lowest_kcal_per_mol": 0.00}
{"conformer": "2", "shape": "C1-C2-O4-C5 -170°; C2-O4-C5-C6 138°; O4-C5-C6-C7 -68°; C5-C6-C7-O8 -4°; O4-C5-S9-C10 61°", "energy_above_the_lowest_kcal_per_mol": 0.06}
{"conformer": "3", "shape": "C1-C2-O4-C5 -178°; C2-O4-C5-C6 134°; O4-C5-C6-C7 -69°; C5-C6-C7-O8 -2°; O4-C5-S9-C10 -59°", "energy_above_the_lowest_kcal_per_mol": 2.72}
{"conformer": "4", "shape": "C1-C2-O4-C5 -177°; C2-O4-C5-C6 143°; O4-C5-C6-C7 -168°; C5-C6-C7-O8 -154°; O4-C5-S9-C10 63°", "energy_above_the_lowest_kcal_per_mol": 3.61}

**CC(=O)O[C@@H](CC=O)c1ccncc1**

{"conformer": "1", "shape": "C1-C2-O4-C5 178°; C2-O4-C5-C6 79°; O4-C5-C6-C7 -167°; C5-C6-C7-O8 8°; O4-C5-C9-C10 -39°", "energy_above_the_lowest_kcal_per_mol": 0.00}
{"conformer": "2", "shape": "C1-C2-O4-C5 177°; C2-O4-C5-C6 161°; O4-C5-C6-C7 -166°; C5-C6-C7-O8 9°; O4-C5-C9-C10 139°", "energy_above_the_lowest_kcal_per_mol": 0.07}
{"conformer": "3", "shape": "C1-C2-O4-C5 -177°; C2-O4-C5-C6 91°; O4-C5-C6-C7 -64°; C5-C6-C7-O8 112°; O4-C5-C9-C10 148°", "energy_above_the_lowest_kcal_per_mol": 0.43}
{"conformer": "4", "shape": "C1-C2-O4-C5 177°; C2-O4-C5-C6 161°; O4-C5-C6-C7 179°; C5-C6-C7-O8 111°; O4-C5-C9-C10 132°", "energy_above_the_lowest_kcal_per_mol": 1.42}
{"conformer": "5", "shape": "C1-C2-O4-C5 180°; C2-O4-C5-C6 83°; O4-C5-C6-C7 62°; C5-C6-C7-O8 135°; O4-C5-C9-C10 163°", "energy_above_the_lowest_kcal_per_mol": 1.59}

**CC(=O)O[C@@H](CCC#N)[S@](C)=O**

{"conformer": "1", "shape": "C1-C2-O4-C5 -176°; C2-O4-C5-C6 87°; O4-C5-C6-C7 44°; C5-C6-C7-C8 -76°; O4-C5-S10-C11 48°", "energy_above_the_lowest_kcal_per_mol": 0.00}
{"conformer": "2", "shape": "C1-C2-O4-C5 -176°; C2-O4-C5-C6 141°; O4-C5-C6-C7 -59°; C5-C6-C7-C8 -60°; O4-C5-S10-C11 49°", "energy_above_the_lowest_kcal_per_mol": 0.47}
{"conformer": "3", "shape": "C1-C2-O4-C5 -178°; C2-O4-C5-C6 132°; O4-C5-C6-C7 51°; C5-C6-C7-C8 -176°; O4-C5-S10-C11 52°", "energy_above_the_lowest_kcal_per_mol": 0.92}
{"conformer": "4", "shape": "C1-C2-O4-C5 -179°; C2-O4-C5-C6 136°; O4-C5-C6-C7 -63°; C5-C6-C7-C8 -180°; O4-C5-S10-C11 51°", "energy_above_the_lowest_kcal_per_mol": 1.25}
{"conformer": "5", "shape": "C1-C2-O4-C5 179°; C2-O4-C5-C6 89°; O4-C5-C6-C7 176°; C5-C6-C7-C8 54°; O4-C5-S10-C11 48°", "energy_above_the_lowest_kcal_per_mol": 1.66}